# Computed conformers (isolated molecules, atoms numbered as in the SMILES, hydrogens last, from a machine-learned potential, ±0.1 kcal/mol)

## CC(=O)c1cccc(C2CCC2)c1

| conformer | shape | ΔE (kcal/mol) |
| --- | --- | --- |
| 1 | C1-C2-C4-C5 0°; C7-C8-C9-C10 128° | 0.00 |
| 2 | C1-C2-C4-C5 0°; C7-C8-C9-C10 -53° | 0.12 |
| 3 | C1-C2-C4-C5 1°; C7-C8-C9-C10 37° | 0.21 |
| 4 | C1-C2-C4-C5 180°; C7-C8-C9-C10 -144° | 0.30 |
| 5 | C1-C2-C4-C5 2°; C7-C8-C9-C10 96° | 1.43 |

## CC(=O)c1cccc(CC#N)c1

| conformer | shape | ΔE (kcal/mol) |
| --- | --- | --- |
| 1 | C1-C2-C4-C5 -1°; C7-C8-C9-C10 2° | 0.00 |
| 2 | C1-C2-C4-C5 -180°; C7-C8-C9-C10 178° | 0.04 |